A distorted molecule: calculated positions (Å) and forces (eV/Å, ±0.009); atoms in the order of the SMILES, hydrogens last

**CC[C@@H](O)Cc1ccc([N+](=O)[O-])cc1**

Energy above the relaxed shape: 7.853 eV

C1: at (3.891, 1.595, 0.273); force (-2.609, 0.781, -4.448)
C2: at (2.887, 0.319, 0.747); force (5.905, 9.304, 5.598)
C3: at (1.617, 0.581, 0.257); force (-3.121, -3.714, -3.231)
O4: at (1.725, 0.343, -1.231); force (-0.955, 0.403, 1.678)
C5: at (0.781, -0.554, 0.894); force (4.020, -1.144, -0.564)
C6: at (-0.453, -0.609, 0.352); force (-8.768, 0.205, -2.342)
C7: at (-0.792, -1.431, -0.659); force (-2.369, -1.894, -4.602)
C8: at (-2.357, -1.390, -1.322); force (8.851, -4.187, -1.632)
C9: at (-3.085, -0.545, -0.733); force (-4.585, 0.457, 2.026)
N10: at (-4.460, -0.787, -1.176); force (-2.476, 1.669, -3.972)
O11: at (-5.162, 0.057, -0.667); force (-2.034, -0.117, 0.607)
O12: at (-4.877, -1.457, -2.262); force (2.150, 1.418, 4.060)
C13: at (-2.870, 0.229, 0.503); force (-1.376, -3.412, -6.127)
C14: at (-1.678, 0.204, 0.862); force (10.910, -0.360, 4.612)
H15: at (3.813, 1.533, -1.045); force (0.418, 0.364, 3.848)
H16: at (3.277, 2.574, 0.514); force (1.541, -1.796, -0.313)
H17: at (4.977, 1.708, 0.483); force (-0.974, -0.571, 0.443)
H18: at (3.447, -0.453, 0.553); force (1.756, -4.796, -1.505)
H19: at (3.147, 0.595, 1.917); force (-1.739, -1.294, -2.318)
H20: at (0.959, 1.387, 0.426); force (0.584, 2.026, 0.392)
H21: at (0.806, 0.211, -1.529); force (0.546, 0.071, 0.063)
H22: at (0.777, -0.370, 1.916); force (0.132, 0.059, 1.985)
H23: at (1.208, -1.542, 0.614); force (0.544, 0.726, 0.745)
H24: at (-0.093, -2.154, -1.288); force (-1.256, 1.589, 1.850)
H25: at (-2.646, -2.075, -2.243); force (0.554, 1.688, 2.400)
H26: at (-3.438, 0.792, 1.044); force (-4.361, 2.827, 2.262)
H27: at (-1.285, 0.696, 1.834); force (-1.287, -0.301, -1.514)